Effects of one substituent, calculated (gas phase, 298.15 K, machine-learned potential, ±2 kJ/mol)

Bond dissociation enthalpy

{"substituent": "ethyl", "molecule": "CCCNCC(C)=O", "product": "CCC[NH] + [CH2]C(C)=O", "bond_dissociation_enthalpy_kj_per_mol": 321}
{"substituent": "acetyl", "molecule": "CC(=O)CNCC(C)=O", "product": "[CH2]C(C)=O + CC(=O)C[NH]", "bond_dissociation_enthalpy_kj_per_mol": 321}
{"substituent": "aminomethyl", "molecule": "CC(=O)CNCCN", "product": "[CH2]C(C)=O + [NH]CCN", "bond_dissociation_enthalpy_kj_per_mol": 322}
{"substituent": "formyl", "molecule": "CC(=O)CNCC=O", "product": "[CH2]C(C)=O + [NH]CC=O", "bond_dissociation_enthalpy_kj_per_mol": 322}
{"substituent": "H", "molecule": "CNCC(C)=O", "product": "C[NH] + [CH2]C(C)=O", "bond_dissociation_enthalpy_kj_per_mol": 323}
{"substituent": "benzyl", "molecule": "CC(=O)CNCCc1ccccc1", "product": "[CH2]C(C)=O + [NH]CCc1ccccc1", "bond_dissociation_enthalpy_kj_per_mol": 324}
{"substituent": "methoxycarbonyl", "molecule": "COC(=O)CNCC(C)=O", "product": "COC(=O)C[NH] + [CH2]C(C)=O", "bond_dissociation_enthalpy_kj_per_mol": 325}
{"substituent": "carboxy", "molecule": "CC(=O)CNCC(=O)O", "product": "[CH2]C(C)=O + [NH]CC(=O)O", "bond_dissociation_enthalpy_kj_per_mol": 325}
{"substituent": "amino", "molecule": "CC(=O)CNCN", "product": "[CH2]C(C)=O + [NH]CN", "bond_dissociation_enthalpy_kj_per_mol": 326}
{"substituent": "hydroxymethyl", "molecule": "CC(=O)CNCCO", "product": "[CH2]C(C)=O + [NH]CCO", "bond_dissociation_enthalpy_kj_per_mol": 326}
{"substituent": "vinyl", "molecule": "C=CCNCC(C)=O", "product": "C=CC[NH] + [CH2]C(C)=O", "bond_dissociation_enthalpy_kj_per_mol": 327}
{"substituent": "phenyl", "molecule": "CC(=O)CNCc1ccccc1", "product": "[CH2]C(C)=O + [NH]Cc1ccccc1", "bond_dissociation_enthalpy_kj_per_mol": 328}
{"substituent": "trifluoromethyl", "molecule": "CC(=O)CNCC(F)(F)F", "product": "[CH2]C(C)=O + [NH]CC(F)(F)F", "bond_dissociation_enthalpy_kj_per_mol": 329}
{"substituent": "ethynyl", "molecule": "C#CCNCC(C)=O", "product": "C#CC[NH] + [CH2]C(C)=O", "bond_dissociation_enthalpy_kj_per_mol": 330}
{"substituent": "hydroxy", "molecule": "CC(=O)CNCO", "product": "[CH2]C(C)=O + [NH]CO", "bond_dissociation_enthalpy_kj_per_mol": 330}
{"substituent": "methoxy", "molecule": "COCNCC(C)=O", "product": "COC[NH] + [CH2]C(C)=O", "bond_dissociation_enthalpy_kj_per_mol": 331}
{"substituent": "methylthio", "molecule": "CSCNCC(C)=O", "product": "CSC[NH] + [CH2]C(C)=O", "bond_dissociation_enthalpy_kj_per_mol": 332}
{"substituent": "acetoxy", "molecule": "CC(=O)CNCOC(C)=O", "product": "[CH2]C(C)=O + CC(=O)OC[NH]", "bond_dissociation_enthalpy_kj_per_mol": 336}
{"substituent": "methylsulfonyl", "molecule": "CC(=O)CNCS(C)(=O)=O", "product": "[CH2]C(C)=O + CS(=O)(=O)C[NH]", "bond_dissociation_enthalpy_kj_per_mol": 341}
{"substituent": "bromo", "molecule": "CC(=O)CNCBr", "product": "[CH2]C(C)=O + [NH]CBr", "bond_dissociation_enthalpy_kj_per_mol": 347}

{"substituent": "ethyl", "molecule": "CCCNC(=O)NCO", "product": "CCCN[C]=O + [NH]CO", "bond_dissociation_enthalpy_kj_per_mol": 401}
{"substituent": "isopropyl", "molecule": "CC(C)CNC(=O)NCO", "product": "CC(C)CN[C]=O + [NH]CO", "bond_dissociation_enthalpy_kj_per_mol": 401}
{"substituent": "tert-butyl", "molecule": "CC(C)(C)CNC(=O)NCO", "product": "CC(C)(C)CN[C]=O + [NH]CO", "bond_dissociation_enthalpy_kj_per_mol": 402}
{"substituent": "ethynyl", "molecule": "C#CCNC(=O)NCO", "product": "C#CCN[C]=O + [NH]CO", "bond_dissociation_enthalpy_kj_per_mol": 404}
{"substituent": "phenyl", "molecule": "O=C(NCO)NCc1ccccc1", "product": "O=[C]NCc1ccccc1 + [NH]CO", "bond_dissociation_enthalpy_kj_per_mol": 404}
{"substituent": "methoxy", "molecule": "COCNC(=O)NCO", "product": "COCN[C]=O + [NH]CO", "bond_dissociation_enthalpy_kj_per_mol": 404}
{"substituent": "methylthio", "molecule": "CSCNC(=O)NCO", "product": "CSCN[C]=O + [NH]CO", "bond_dissociation_enthalpy_kj_per_mol": 404}
{"substituent": "benzyl", "molecule": "O=C(NCO)NCCc1ccccc1", "product": "O=[C]NCCc1ccccc1 + [NH]CO", "bond_dissociation_enthalpy_kj_per_mol": 406}
{"substituent": "acetyl", "molecule": "CC(=O)CNC(=O)NCO", "product": "CC(=O)CN[C]=O + [NH]CO", "bond_dissociation_enthalpy_kj_per_mol": 406}
{"substituent": "formyl", "molecule": "O=CCNC(=O)NCO", "product": "O=[C]NCC=O + [NH]CO", "bond_dissociation_enthalpy_kj_per_mol": 407}
{"substituent": "carbamoyl", "molecule": "NC(=O)CNC(=O)NCO", "product": "NC(=O)CN[C]=O + [NH]CO", "bond_dissociation_enthalpy_kj_per_mol": 408}
{"substituent": "trifluoromethyl", "molecule": "O=C(NCO)NCC(F)(F)F", "product": "O=[C]NCC(F)(F)F + [NH]CO", "bond_dissociation_enthalpy_kj_per_mol": 408}
{"substituent": "dimethylamino", "molecule": "CN(C)CNC(=O)NCO", "product": "CN(C)CN[C]=O + [NH]CO", "bond_dissociation_enthalpy_kj_per_mol": 408}
{"substituent": "fluoro", "molecule": "O=C(NCO)NCF", "product": "O=[C]NCF + [NH]CO", "bond_dissociation_enthalpy_kj_per_mol": 409}
{"substituent": "mercapto", "molecule": "O=C(NCO)NCS", "product": "O=[C]NCS + [NH]CO", "bond_dissociation_enthalpy_kj_per_mol": 410}
{"substituent": "bromo", "molecule": "O=C(NCO)NCBr", "product": "O=[C]NCBr + [NH]CO", "bond_dissociation_enthalpy_kj_per_mol": 410}
{"substituent": "chloro", "molecule": "O=C(NCO)NCCl", "product": "O=[C]NCCl + [NH]CO", "bond_dissociation_enthalpy_kj_per_mol": 411}
{"substituent": "hydroxy", "molecule": "O=C(NCO)NCO", "product": "O=[C]NCO + [NH]CO", "bond_dissociation_enthalpy_kj_per_mol": 412}
{"substituent": "methylsulfonyl", "molecule": "CS(=O)(=O)CNC(=O)NCO", "product": "CS(=O)(=O)CN[C]=O + [NH]CO", "bond_dissociation_enthalpy_kj_per_mol": 413}
{"substituent": "nitro", "molecule": "O=C(NCO)NC[N+](=O)[O-]", "product": "O=[C]NC[N+](=O)[O-] + [NH]CO", "bond_dissociation_enthalpy_kj_per_mol": 417}

Deprotonation enthalpy

{"substituent": "carbamoyl", "molecule": "NC(=O)CNC(=O)c1cccc(C(N)=O)c1", "product": "NC(=O)[CH-]NC(=O)c1cccc(C(N)=O)c1", "deprotonation_enthalpy_kj_per_mol": 1469}
{"substituent": "cyano", "molecule": "N#Cc1cccc(C(=O)NCC(N)=O)c1", "product": "N#Cc1cccc(C(=O)N[CH-]C(N)=O)c1", "deprotonation_enthalpy_kj_per_mol": 1473}
{"substituent": "nitro", "molecule": "NC(=O)CNC(=O)c1cccc([N+](=O)[O-])c1", "product": "NC(=O)[CH-]NC(=O)c1cccc([N+](=O)[O-])c1", "deprotonation_enthalpy_kj_per_mol": 1474}
{"substituent": "formyl", "molecule": "NC(=O)CNC(=O)c1cccc(C=O)c1", "product": "NC(=O)[CH-]NC(=O)c1cccc(C=O)c1", "deprotonation_enthalpy_kj_per_mol": 1480}
{"substituent": "acetyl", "molecule": "CC(=O)c1cccc(C(=O)NCC(N)=O)c1", "product": "CC(=O)c1cccc(C(=O)N[CH-]C(N)=O)c1", "deprotonation_enthalpy_kj_per_mol": 1485}
{"substituent": "bromo", "molecule": "NC(=O)CNC(=O)c1cccc(Br)c1", "product": "NC(=O)[CH-]NC(=O)c1cccc(Br)c1", "deprotonation_enthalpy_kj_per_mol": 1486}
{"substituent": "methoxycarbonyl", "molecule": "COC(=O)c1cccc(C(=O)NCC(N)=O)c1", "product": "COC(=O)c1cccc(C(=O)N[CH-]C(N)=O)c1", "deprotonation_enthalpy_kj_per_mol": 1492}
{"substituent": "fluoro", "molecule": "NC(=O)CNC(=O)c1cccc(F)c1", "product": "NC(=O)[CH-]NC(=O)c1cccc(F)c1", "deprotonation_enthalpy_kj_per_mol": 1492}
{"substituent": "mercapto", "molecule": "NC(=O)CNC(=O)c1cccc(S)c1", "product": "NC(=O)[CH-]NC(=O)c1cccc(S)c1", "deprotonation_enthalpy_kj_per_mol": 1492}
{"substituent": "ethynyl", "molecule": "C#Cc1cccc(C(=O)NCC(N)=O)c1", "product": "C#Cc1cccc(C(=O)N[CH-]C(N)=O)c1", "deprotonation_enthalpy_kj_per_mol": 1494}
{"substituent": "hydroxymethyl", "molecule": "NC(=O)CNC(=O)c1cccc(CO)c1", "product": "NC(=O)[CH-]NC(=O)c1cccc(CO)c1", "deprotonation_enthalpy_kj_per_mol": 1495}
{"substituent": "methylthio", "molecule": "CSc1cccc(C(=O)NCC(N)=O)c1", "product": "CSc1cccc(C(=O)N[CH-]C(N)=O)c1", "deprotonation_enthalpy_kj_per_mol": 1496}
{"substituent": "acetoxy", "molecule": "CC(=O)Oc1cccc(C(=O)NCC(N)=O)c1", "product": "CC(=O)Oc1cccc(C(=O)N[CH-]C(N)=O)c1", "deprotonation_enthalpy_kj_per_mol": 1497}
{"substituent": "hydroxy", "molecule": "NC(=O)CNC(=O)c1cccc(O)c1", "product": "NC(=O)[CH-]NC(=O)c1cccc(O)c1", "deprotonation_enthalpy_kj_per_mol": 1497}
{"substituent": "methoxy", "molecule": "COc1cccc(C(=O)NCC(N)=O)c1", "product": "COc1cccc(C(=O)N[CH-]C(N)=O)c1", "deprotonation_enthalpy_kj_per_mol": 1501}
{"substituent": "ethyl", "molecule": "CCc1cccc(C(=O)NCC(N)=O)c1", "product": "CCc1cccc(C(=O)N[CH-]C(N)=O)c1", "deprotonation_enthalpy_kj_per_mol": 1505}
{"substituent": "methyl", "molecule": "Cc1cccc(C(=O)NCC(N)=O)c1", "product": "Cc1cccc(C(=O)N[CH-]C(N)=O)c1", "deprotonation_enthalpy_kj_per_mol": 1505}
{"substituent": "amino", "molecule": "NC(=O)CNC(=O)c1cccc(N)c1", "product": "NC(=O)[CH-]NC(=O)c1cccc(N)c1", "deprotonation_enthalpy_kj_per_mol": 1508}
{"substituent": "cyclopropyl", "molecule": "NC(=O)CNC(=O)c1cccc(C2CC2)c1", "product": "NC(=O)[CH-]NC(=O)c1cccc(C2CC2)c1", "deprotonation_enthalpy_kj_per_mol": 1509}
{"substituent": "dimethylamino", "molecule": "CN(C)c1cccc(C(=O)NCC(N)=O)c1", "product": "CN(C)c1cccc(C(=O)N[CH-]C(N)=O)c1", "deprotonation_enthalpy_kj_per_mol": 1511}